## Hydrolysis of the C(=O)-N bond with O by substituent (computed, gas phase, 298.15 K, ±3 kJ/mol)

substituent	molecule	product	reaction enthalpy (kJ/mol)
vinyl	C=CCNC(=O)OC[N+](=O)[O-]	C=CCN + O=C(O)OC[N+](=O)[O-]	47
methoxy	COCNC(=O)OC[N+](=O)[O-]	COCN + O=C(O)OC[N+](=O)[O-]	40
chloro	O=C(NCCl)OC[N+](=O)[O-]	NCCl + O=C(O)OC[N+](=O)[O-]	23
benzyl	O=C(NCCc1ccccc1)OC[N+](=O)[O-]	NCCc1ccccc1 + O=C(O)OC[N+](=O)[O-]	54
cyano	N#CCNC(=O)OC[N+](=O)[O-]	N#CCN + O=C(O)OC[N+](=O)[O-]	27
H	CNC(=O)OC[N+](=O)[O-]	CN + O=C(O)OC[N+](=O)[O-]	47
methylthio	CSCNC(=O)OC[N+](=O)[O-]	CSCN + O=C(O)OC[N+](=O)[O-]	46
acetoxy	CC(=O)OCNC(=O)OC[N+](=O)[O-]	CC(=O)OCN + O=C(O)OC[N+](=O)[O-]	38
mercapto	O=C(NCS)OC[N+](=O)[O-]	NCS + O=C(O)OC[N+](=O)[O-]	39
ethynyl	C#CCNC(=O)OC[N+](=O)[O-]	C#CCN + O=C(O)OC[N+](=O)[O-]	36
nitro	O=C(NC[N+](=O)[O-])OC[N+](=O)[O-]	NC[N+](=O)[O-] + O=C(O)OC[N+](=O)[O-]	30
tert-butyl	CC(C)(C)CNC(=O)OC[N+](=O)[O-]	CC(C)(C)CN + O=C(O)OC[N+](=O)[O-]	51
bromo	O=C(NCBr)OC[N+](=O)[O-]	NCBr + O=C(O)OC[N+](=O)[O-]	23
fluoro	O=C(NCF)OC[N+](=O)[O-]	NCF + O=C(O)OC[N+](=O)[O-]	22
ethyl	CCCNC(=O)OC[N+](=O)[O-]	CCCN + O=C(O)OC[N+](=O)[O-]	50
acetyl	CC(=O)CNC(=O)OC[N+](=O)[O-]	CC(=O)CN + O=C(O)OC[N+](=O)[O-]	46
dimethylamino	CN(C)CNC(=O)OC[N+](=O)[O-]	CN(C)CN + O=C(O)OC[N+](=O)[O-]	48
trifluoromethyl	O=C(NCC(F)(F)F)OC[N+](=O)[O-]	NCC(F)(F)F + O=C(O)OC[N+](=O)[O-]	30
methoxycarbonyl	COC(=O)CNC(=O)OC[N+](=O)[O-]	COC(=O)CN + O=C(O)OC[N+](=O)[O-]	42
isopropyl	CC(C)CNC(=O)OC[N+](=O)[O-]	CC(C)CN + O=C(O)OC[N+](=O)[O-]	52
formyl	O=CCNC(=O)OC[N+](=O)[O-]	NCC=O + O=C(O)OC[N+](=O)[O-]	43
carboxy	O=C(O)CNC(=O)OC[N+](=O)[O-]	NCC(=O)O + O=C(O)OC[N+](=O)[O-]	40
hydroxymethyl	O=C(NCCO)OC[N+](=O)[O-]	NCCO + O=C(O)OC[N+](=O)[O-]	43
phenyl	O=C(NCc1ccccc1)OC[N+](=O)[O-]	NCc1ccccc1 + O=C(O)OC[N+](=O)[O-]	49
amino	NCNC(=O)OC[N+](=O)[O-]	NCN + O=C(O)OC[N+](=O)[O-]	46
methyl	CCNC(=O)OC[N+](=O)[O-]	CCN + O=C(O)OC[N+](=O)[O-]	49
hydroxy	O=C(NCO)OC[N+](=O)[O-]	NCO + O=C(O)OC[N+](=O)[O-]	41
aminomethyl	NCCNC(=O)OC[N+](=O)[O-]	NCCN + O=C(O)OC[N+](=O)[O-]	52
cyclopropyl	O=C(NCC1CC1)OC[N+](=O)[O-]	NCC1CC1 + O=C(O)OC[N+](=O)[O-]	49
methylsulfonyl	CS(=O)(=O)CNC(=O)OC[N+](=O)[O-]	CS(=O)(=O)CN + O=C(O)OC[N+](=O)[O-]	40